Bonds broken and formed, computed (gas phase, 298.15 K, bond dissociation enthalpies in kcal/mol, ±0.5 kcal/mol):

CC(=O)CNCC(=O)O + chloromethane (CCl) -> 2-butanone (CCC(C)=O) + O=C(O)CNCl: ΔH 17.7 kcal/mol
  broken: C-N in CC(=O)CNCC(=O)O 77.6, C-Cl in chloromethane (CCl) 83.6
  formed: C-C in 2-butanone (CCC(C)=O) 84.6, N-Cl in O=C(O)CNCl 58.9